Effects of one substituent (computed, isolated molecules, 298.15 K, ±0.5 kcal/mol):

Bond dissociation enthalpy

substituent: molecule, product, bond dissociation enthalpy (kcal/mol)
cyclopropyl: CC(C)C(C)CC1CC1, CC(C)[CH]CC1CC1 + [CH3], 87.4
trifluoromethyl: CC(C)C(C)CC(F)(F)F, CC(C)[CH]CC(F)(F)F + [CH3], 86.8
amino: CC(C)C(C)CN, CC(C)[CH]CN + [CH3], 87.5
methyl: CCC(C)C(C)C, CC[CH]C(C)C + [CH3], 86.9
mercapto: CC(C)C(C)CS, CC(C)[CH]CS + [CH3], 86.3
H: CC(C)C(C)C, [CH3] + C[CH]C(C)C, 87.2
aminomethyl: CC(C)C(C)CCN, CC(C)[CH]CCN + [CH3], 86.8
chloro: CC(C)C(C)CCl, CC(C)[CH]CCl + [CH3], 86.8
phenyl: CC(C)C(C)Cc1ccccc1, CC(C)[CH]Cc1ccccc1 + [CH3], 88.1
methylsulfonyl: CC(C)C(C)CS(C)(=O)=O, CC(C)[CH]CS(C)(=O)=O + [CH3], 85.7
methylthio: CSCC(C)C(C)C, CSC[CH]C(C)C + [CH3], 86.0
acetamido: CC(=O)NCC(C)C(C)C, CC(=O)NC[CH]C(C)C + [CH3], 87.9
dimethylamino: CC(C)C(C)CN(C)C, CC(C)[CH]CN(C)C + [CH3], 86.9
hydroxy: CC(C)C(C)CO, CC(C)[CH]CO + [CH3], 87.6
benzyl: CC(C)C(C)CCc1ccccc1, CC(C)[CH]CCc1ccccc1 + [CH3], 87.1
tert-butyl: CC(C)C(C)CC(C)(C)C, CC(C)[CH]CC(C)(C)C + [CH3], 84.7
nitro: CC(C)C(C)C[N+](=O)[O-], CC(C)[CH]C[N+](=O)[O-] + [CH3], 88.2
hydroxymethyl: CC(C)C(C)CCO, CC(C)[CH]CCO + [CH3], 86.5
carbamoyl: CC(C)C(C)CC(N)=O, CC(C)[CH]CC(N)=O + [CH3], 88.5
isopropyl: CC(C)CC(C)C(C)C, CC(C)[CH]CC(C)C + [CH3], 86.7
ethynyl: C#CCC(C)C(C)C, C#CC[CH]C(C)C + [CH3], 89.0
ethyl: CCCC(C)C(C)C, CCC[CH]C(C)C + [CH3], 86.7
cyano: CC(C)C(C)CC#N, CC(C)[CH]CC#N + [CH3], 89.3
fluoro: CC(C)C(C)CF, CC(C)[CH]CF + [CH3], 88.2
methoxycarbonyl: COC(=O)CC(C)C(C)C, COC(=O)C[CH]C(C)C + [CH3], 88.2
formyl: CC(C)C(C)CC=O, CC(C)[CH]CC=O + [CH3], 87.5
acetyl: CC(=O)CC(C)C(C)C, CC(=O)C[CH]C(C)C + [CH3], 87.6
carboxy: CC(C)C(C)CC(=O)O, CC(C)[CH]CC(=O)O + [CH3], 87.8
bromo: CC(C)C(C)CBr, CC(C)[CH]CBr + [CH3], 84.8
vinyl: C=CCC(C)C(C)C, C=CC[CH]C(C)C + [CH3], 87.7
acetoxy: CC(=O)OCC(C)C(C)C, CC(=O)OC[CH]C(C)C + [CH3], 88.2
methoxy: COCC(C)C(C)C, COC[CH]C(C)C + [CH3], 88.3

Imine formation with methylamine with CN

substituent: molecule, product, reaction enthalpy (kcal/mol)
H: C=C(C)CC(=O)CCO, C=C(C)CC(CCO)=NC + O, -1.5
hydroxymethyl: C=C(C)CC(=O)CC(O)CO, C=C(C)CC(CC(O)CO)=NC + O, -2.3
phenyl: C=C(C)CC(=O)CC(O)c1ccccc1, C=C(C)CC(CC(O)c1ccccc1)=NC + O, -0.6
cyclopropyl: C=C(C)CC(=O)CC(O)C1CC1, C=C(C)CC(CC(O)C1CC1)=NC + O, 0.1
methoxy: C=C(C)CC(=O)CC(O)OC, C=C(C)CC(CC(O)OC)=NC + O, -2.0
4-cyanophenyl: C=C(C)CC(=O)CC(O)c1ccc(C#N)cc1, C=C(C)CC(CC(O)c1ccc(C#N)cc1)=NC + O, -2.0

Proton affinity

substituent: molecule, product, proton affinity (kcal/mol)
fluoro: O=C(CF)SCCl, [OH+]=C(CF)SCCl, 188.3
acetyl: CC(=O)CC(=O)SCCl, CC(=O)CC(=[OH+])SCCl, 204.5
4-chlorophenyl: O=C(Cc1ccc(Cl)cc1)SCCl, [OH+]=C(Cc1ccc(Cl)cc1)SCCl, 198.5
H: CC(=O)SCCl, CC(=[OH+])SCCl, 192.9
carboxy: O=C(O)CC(=O)SCCl, O=C(O)CC(=[OH+])SCCl, 202.2
allyl: C=CCCC(=O)SCCl, C=CCCC(=[OH+])SCCl, 202.5
difluoromethyl: O=C(CC(F)F)SCCl, [OH+]=C(CC(F)F)SCCl, 191.5
trimethylsilyl: C[Si](C)(C)CC(=O)SCCl, C[Si](C)(C)CC(=[OH+])SCCl, 202.0
4-fluorophenyl: O=C(Cc1ccc(F)cc1)SCCl, [OH+]=C(Cc1ccc(F)cc1)SCCl, 197.4